## Calculated conformers of C=C[C@@H]([SiH3])OC/C=C/Cc1ccccc1 (gas phase, atoms numbered as in the SMILES, hydrogens last, from a machine-learned potential, ±0.4 kJ/mol)

{"conformer": "1", "shape": "C1-C2-C3-Si4 -108°; C2-C3-O5-C6 84°; C3-O5-C6-C7 74°; O5-C6-C7-C8 -111°; C7-C8-C9-C10 -112°", "energy_above_the_lowest_kj_per_mol": 0.0}
{"conformer": "2", "shape": "C1-C2-C3-Si4 109°; C2-C3-O5-C6 71°; C3-O5-C6-C7 77°; O5-C6-C7-C8 12°; C7-C8-C9-C10 118°", "energy_above_the_lowest_kj_per_mol": 5.0}
{"conformer": "3", "shape": "C1-C2-C3-Si4 -108°; C2-C3-O5-C6 104°; C3-O5-C6-C7 -64°; O5-C6-C7-C8 118°; C7-C8-C9-C10 0°", "energy_above_the_lowest_kj_per_mol": 5.8}
{"conformer": "4", "shape": "C1-C2-C3-Si4 108°; C2-C3-O5-C6 75°; C3-O5-C6-C7 79°; O5-C6-C7-C8 12°; C7-C8-C9-C10 120°", "energy_above_the_lowest_kj_per_mol": 6.2}
{"conformer": "5", "shape": "C1-C2-C3-Si4 105°; C2-C3-O5-C6 68°; C3-O5-C6-C7 -179°; O5-C6-C7-C8 1°; C7-C8-C9-C10 0°", "energy_above_the_lowest_kj_per_mol": 6.4}